## Enthalpies of isomers, computed (gas phase, 298.15 K)

### C7H10N2O3 (±2 kJ/mol)

| isomer | ΔH relative to the lowest isomer listed (kJ/mol) |
| --- | --- |
| CC(=O)C[C@H]1C(=O)N[C@@H]1C(N)=O | 0.0 |
| CC(=O)NCC(=O)/C=C/C(N)=O | 6.5 |
| CC(=O)CN[C@H](CC#N)C(=O)O | 44.8 |
| N#C[C@](N)(CC(=O)O)C[C@H]1CO1 | 134.8 |
| CC(=O)O[C@H]1CO[C@H](C=[N+]=[N-])C1 | 219.1 |
| C=C[C@H]1CCN([N+](=O)[O-])C(=O)C1 | 407.7 |

### C9H10N2O5 (±1.1 kJ/mol)

| isomer | ΔH relative to the lowest isomer listed (kJ/mol) |
| --- | --- |
| O=C(CO)[C@]1(O)OCc2cncnc2[C@H]1O | 0.0 |
| O=C(CO)[C@]1(O)OCc2cncnc2[C@@H]1O | 6.0 |

### C13H23F2N3O2Si (±1.3 kJ/mol)

| isomer | ΔH relative to the lowest isomer listed (kJ/mol) |
| --- | --- |
| C[C@H](c1cnno1)[C@@H]1CC[C@H](OC(F)F)[C@H]([Si](C)(C)C)N1 | 0.0 |
| C[C@H](c1cnno1)[C@H]1CC[C@@H](OC(F)F)[C@H]([Si](C)(C)C)N1 | 14.2 |
| C[C@H](c1cnno1)[C@H]1CC[C@H](OC(F)F)[C@H]([Si](C)(C)C)N1 | 19.6 |
| C[C@H](c1cnno1)[C@@H]1CC[C@H](OC(F)F)[C@@H]([Si](C)(C)C)N1 | 26.6 |